## Calculated geometry (isolated molecules, Å, at the energy minimum)

### OCc1cc(F)c(O[C@@H]2NCCc3ccccc32)c2onnc12, C16H14FN3O3

37
OCc1cc(F)c(O[C@@H]2NCCc3ccccc32)c2onnc12 C16H14FN3O3
O -1.5078 -3.9573 2.7947
C -2.3111 -3.8640 1.6352
C -1.9121 -2.7222 0.7412
C -2.8013 -1.7884 0.2455
C -2.3654 -0.7577 -0.6010
F -3.2779 0.1258 -1.0275
C -1.0515 -0.5697 -1.0035
O -0.6574 0.4310 -1.8189
C -0.5236 1.7757 -1.1802
N -0.1045 2.6750 -2.1850
C 1.2512 2.3942 -2.6613
C 2.2240 2.7020 -1.5394
C 1.7892 2.0782 -0.2389
C 2.6913 1.9264 0.8130
C 2.2857 1.4099 2.0364
C 0.9539 1.0605 2.2352
C 0.0457 1.2138 1.1966
C 0.4589 1.6985 -0.0453
C -0.1672 -1.5231 -0.4895
O 1.1516 -1.6152 -0.6638
N 1.5575 -2.7735 0.1171
N 0.5537 -3.2703 0.6658
C -0.5836 -2.5495 0.3390
H -0.6075 -4.1499 2.5171
H -3.3335 -3.7180 1.9761
H -2.2779 -4.7966 1.0638
H -3.8511 -1.8239 0.5013
H -1.5202 2.0396 -0.8271
H -0.7712 2.6788 -2.9438
H 1.3578 1.3521 -2.9767
H 1.4474 3.0330 -3.5199
H 2.2747 3.7848 -1.4007
H 3.2251 2.3578 -1.8006
H 3.7237 2.2177 0.6672
H 3.0027 1.2912 2.8363
H 0.6251 0.6759 3.1899
H -0.9947 0.9574 1.3519

Rotational constants (GHz): 0.443, 0.215, 0.179

### F[C@@H]([SiH3])CC1CC1, C5H11FSi

18
F[C@@H]([SiH3])CC1CC1 C5H11FSi
F -0.6909 -1.7641 1.6950
C 0.4542 -1.3023 1.0096
Si 0.4268 -2.1092 -0.7070
C 0.4603 0.2136 1.0580
C -0.6587 0.8468 0.2769
C -0.4502 1.1842 -1.1739
C -0.5385 2.2802 -0.1457
H 1.3128 -1.6817 1.5707
H 1.5409 -1.5617 -1.5085
H 0.6252 -3.5602 -0.5349
H -0.8552 -1.8636 -1.3870
H 0.4093 0.5183 2.1063
H 1.4206 0.5640 0.6680
H -1.6495 0.5097 0.5498
H -1.2788 1.0541 -1.8526
H 0.5217 0.9814 -1.6008
H -1.4253 2.8941 -0.1350
H 0.3753 2.7962 0.1112

Rotational constants (GHz): 3.237, 1.421, 1.132

### C=C[C@@H](Br)N/C=C/Oc1ccccc1, C11H12BrNO

26
C=C[C@@H](Br)N/C=C/Oc1ccccc1 C11H12BrNO
C -0.5757 2.9283 4.2355
C 0.5464 2.2634 3.9659
C 0.8916 1.7272 2.6210
Br 1.5623 -0.1864 2.9404
N -0.1514 1.7675 1.6904
C 0.1561 1.4459 0.3595
C -0.5553 0.5882 -0.3667
O -0.3292 0.4686 -1.7139
C -0.2330 -0.8151 -2.1964
C 0.1088 -1.8971 -1.3942
C 0.2047 -3.1612 -1.9727
C -0.0250 -3.3399 -3.3299
C -0.3541 -2.2412 -4.1208
C -0.4620 -0.9780 -3.5589
H -1.3130 3.1345 3.4733
H -0.7660 3.2968 5.2323
H 1.2840 2.0872 4.7360
H 1.7888 2.1770 2.2064
H -0.9943 1.3255 2.0303
H 0.9962 1.9723 -0.0725
H -1.3744 0.0008 0.0347
H 0.3191 -1.7540 -0.3437
H 0.4718 -4.0054 -1.3528
H 0.0551 -4.3227 -3.7706
H -0.5311 -2.3689 -5.1793
H -0.7205 -0.1136 -4.1531

Rotational constants (GHz): 1.112, 0.210, 0.182